**Computed proton affinities (gas phase, 298.15 K, machine-learned potential, ±0.02 eV)**

**COCC(=O)OCC(=O)O**

{"ion_formed": "COCC(=[OH+])OCC(=O)O", "atom": "O", "proton_affinity_ev": 8.778}
{"ion_formed": "C[OH+]CC(=O)OCC(=O)O", "atom": "O", "proton_affinity_ev": 8.680}
{"ion_formed": "COCC(=O)OCC(O)=[OH+]", "atom": "O", "proton_affinity_ev": 8.653}
{"ion_formed": "COCC(=O)[OH+]CC(=O)O", "atom": "O", "proton_affinity_ev": 8.078}

**COCC(=O)OCC(C)C**

{"ion_formed": "COCC(=[OH+])OCC(C)C", "atom": "O", "proton_affinity_ev": 9.008}
{"ion_formed": "C[OH+]CC(=O)OCC(C)C", "atom": "O", "proton_affinity_ev": 8.704}
{"ion_formed": "COCC(=O)[OH+]CC(C)C", "atom": "O", "proton_affinity_ev": 8.255}